Enthalpies of isomers, calculated (isolated molecules, 298.15 K)

**C5H8O2Si (±1.5 kJ/mol)**

isomer: enthalpy above the lowest of these (kJ/mol)
- CC(=O)OC1=C[C@H]1[SiH3]: 214
- CC(=O)OC=C=C[SiH3]: 109
- COC(=O)C=C=C[SiH3]: 97
- O=C(O)CC#CC[SiH3]: 68
- O=C(O)CC=C=C[SiH3]: 60
- O=C(O)[C@H]1C=C([SiH3])C1: 55
- O=C/C=C/C(=O)C[SiH3]: 48
- O=C(O)/C=C/C=C/[SiH3]: 0

**C14H15BrN2O (±1.2 kJ/mol)**

- NC#C[C@H]1CCCc2c1ccc([C@@H](Br)C=O)c2N: 3
- NC#C[C@H]1CCCc2c1ccc([C@H](Br)C=O)c2N: 0

**C6H8F3NO3S2 (±3 kJ/mol)**

- CS[C@]1(SC(F)(F)F)C[C@@H]1OC[N+](=O)[O-]: 185
- CS[C@]1([N+](=O)[O-])C[C@@H](OC(F)(F)F)CS1: 21
- ON[C@H]1OCS[C@@]2(C(F)(F)F)SCO[C@@H]12: 0

**C12H14F3N5O4 (±1.4 kJ/mol)**

- O[C@]12CNCN[C@]13[C@@H](/C=N/c1cnno1)CO[C@H]3[C@@H]2OC(F)(F)F: 108
- O[C@]12CNCN[C@]13[C@@H](OC[C@H]3/C=N/c1cnno1)[C@@H]2OC(F)(F)F: 58
- O[C@]12CNCN[C@]13[C@@H](/C=N\c1cnno1)CO[C@@H]3[C@@H]2OC(F)(F)F: 26
- O[C@]12CNCN[C@]13[C@@H](/C=N/c1cnno1)CO[C@@H]3[C@H]2OC(F)(F)F: 0

**C15H21N3O2S (±1.3 kJ/mol)**

- O=C[C@H]1N[C@@H](SCc2ccc(CO)nc2)[C@H]2CNCC[C@H]21: 16
- O=C[C@H]1N[C@H](SCc2ccc(CO)nc2)[C@H]2CNCC[C@H]21: 12
- O=C[C@H]1N[C@@H](SCc2ccc(CO)nc2)[C@H]2CNCC[C@@H]21: 7
- O=C[C@H]1N[C@H](SCc2ccc(CO)nc2)[C@H]2CNCC[C@@H]21: 0

**C15H13N7O2 (±1.4 kJ/mol)**

- O/N=C\c1cc(/N=C\c2ccncn2)cc([C@H](O)c2cn[nH]n2)c1: 20
- O/N=C/c1cc(/N=C\c2ccncn2)cc([C@H](O)c2cn[nH]n2)c1: 11
- O/N=C\c1cc(/N=C/c2ccncn2)cc([C@H](O)c2cn[nH]n2)c1: 7
- O/N=C/c1cc(/N=C/c2ccncn2)cc([C@H](O)c2cn[nH]n2)c1: 0

**C8H9F3N4OS (±1.1 kJ/mol)**

- CC(C)(Sc1ncc(/C=N\O)nn1)C(F)(F)F: 8
- CC(C)(Sc1ncc(/C=N/O)nn1)C(F)(F)F: 0

**C9H9NO3Si (±3 kJ/mol)**

- O=C=C(C[SiH3])c1ccc([N+](=O)[O-])cc1: 21
- O=C=C([SiH3])Cc1ccc([N+](=O)[O-])cc1: 0